Conformers, calculated (isolated molecules, atoms numbered as in the SMILES, hydrogens last, from a machine-learned potential, ±0.1 kcal/mol):

c1ncc(O[C@@H]2CC[C@H]3CC[C@H]3C2)nn1:

conformer  shape                                 relative energy (kcal/mol)
1          C3-C4-O5-C6 -180°; C4-O5-C6-C7 -81°   0.00
2          C3-C4-O5-C6 -180°; C4-O5-C6-C7 -159°  0.15
3          C3-C4-O5-C6 -180°; C4-O5-C6-C7 -77°   2.50
4          C3-C4-O5-C6 180°; C4-O5-C6-C7 -75°    2.57
5          C3-C4-O5-C6 -180°; C4-O5-C6-C7 -159°  2.60

CS(=O)(=O)c1ncccc1F:

conformer  shape              relative energy (kcal/mol)
1          C1-S2-C5-N6 0°     0.00
2          C1-S2-C5-N6 116°   2.13
3          C1-S2-C5-N6 -180°  3.98

NN[C@@]12COC[C@@H]1CCS2:

conformer  shape                                 relative energy (kcal/mol)
1          H11-N1-N2-C3 79°; N1-N2-C3-C4 63°     0.00
2          H11-N1-N2-C3 -81°; N1-N2-C3-C4 69°    0.17
3          H11-N1-N2-C3 84°; N1-N2-C3-C4 178°    0.38
4          H11-N1-N2-C3 164°; N1-N2-C3-C4 -174°  0.87
5          H11-N1-N2-C3 146°; N1-N2-C3-C4 -68°   2.78

N#Cc1ccc(C[SiH2]CO)cc1:

conformer  shape                                                                           relative energy (kcal/mol)
1          C5-C6-C7-Si8 88°; C6-C7-Si8-C9 57°; C7-Si8-C9-O10 53°; Si8-C9-O10-H21 175°      0.00
2          C5-C6-C7-Si8 90°; C6-C7-Si8-C9 58°; C7-Si8-C9-O10 54°; Si8-C9-O10-H21 70°       0.79
3          C5-C6-C7-Si8 -88°; C6-C7-Si8-C9 178°; C7-Si8-C9-O10 -54°; Si8-C9-O10-H21 -177°  1.23
4          C5-C6-C7-Si8 97°; C6-C7-Si8-C9 -50°; C7-Si8-C9-O10 72°; Si8-C9-O10-H21 -64°     1.74
5          C5-C6-C7-Si8 96°; C6-C7-Si8-C9 -55°; C7-Si8-C9-O10 -175°; Si8-C9-O10-H21 -175°  1.89

C1C[C@@H]2NC[C@@H]3SCC[C@@H]3O[C@H]2C1:

conformer  shape                    relative energy (kcal/mol)
1          differs in other angles  0.00
2          differs in other angles  0.05
3          differs in other angles  0.27
4          differs in other angles  0.99

C1C[C@@H]2NC[C@H]3SCC[C@@H]3O[C@@H]2C1:

conformer  shape                    relative energy (kcal/mol)
1          differs in other angles  0.00
2          differs in other angles  0.70
3          differs in other angles  1.20
4          differs in other angles  4.17